## Deprotonation enthalpies of C#CCC(=O)N(C)CS (computed, isolated molecules, 298.15 K, ±0.5 kcal/mol)

ion formed	atom	deprotonation enthalpy (kcal/mol)
C#CCC(=O)N(C)C[S-]	S	339.6
C#C[CH-]C(=O)N(C)CS	C	351.3
[C-]#CCC(=O)N(C)CS	C	362.8